Conformers (calculated, isolated molecules, atoms numbered as in the SMILES, hydrogens last, ±0.1 kcal/mol)

C=C(C)/C=C/OCC(=C)Oc1ccccc1

conformer	shape	relative energy (kcal/mol)
1	C1-C2-C4-C5 179°; C4-C5-O6-C7 -7°; C5-O6-C7-C8 82°; O6-C7-C8-C9 8°; C7-C8-O10-C11 -178°	0.00
2	C1-C2-C4-C5 180°; C4-C5-O6-C7 0°; C5-O6-C7-C8 180°; O6-C7-C8-C9 112°; C7-C8-O10-C11 173°	0.04
3	C1-C2-C4-C5 180°; C4-C5-O6-C7 -2°; C5-O6-C7-C8 -178°; O6-C7-C8-C9 -114°; C7-C8-O10-C11 -171°	0.06
4	C1-C2-C4-C5 180°; C4-C5-O6-C7 0°; C5-O6-C7-C8 -85°; O6-C7-C8-C9 -8°; C7-C8-O10-C11 -78°	0.91
5	C1-C2-C4-C5 -177°; C4-C5-O6-C7 -159°; C5-O6-C7-C8 92°; O6-C7-C8-C9 116°; C7-C8-O10-C11 -62°	1.37

C=C(C)/C=C/OCC(=C)c1ccc(F)cc1

conformer	shape	relative energy (kcal/mol)
1	C1-C2-C4-C5 179°; C4-C5-O6-C7 -1°; C5-O6-C7-C8 -178°; O6-C7-C8-C9 -103°; C7-C8-C10-C11 150°	0.00
2	C1-C2-C4-C5 179°; C4-C5-O6-C7 -1°; C5-O6-C7-C8 -180°; O6-C7-C8-C9 -2°; C7-C8-C10-C11 -42°	0.18
3	C1-C2-C4-C5 -180°; C4-C5-O6-C7 7°; C5-O6-C7-C8 -82°; O6-C7-C8-C9 -8°; C7-C8-C10-C11 -46°	0.48
4	C1-C2-C4-C5 180°; C4-C5-O6-C7 -169°; C5-O6-C7-C8 66°; O6-C7-C8-C9 -112°; C7-C8-C10-C11 -32°	0.84
5	C1-C2-C4-C5 180°; C4-C5-O6-C7 -176°; C5-O6-C7-C8 77°; O6-C7-C8-C9 7°; C7-C8-C10-C11 -34°	1.14

C=C(C)/C=C\OCC(=C)c1ccc(F)cc1

conformer	shape	relative energy (kcal/mol)
1	C1-C2-C4-C5 178°; C4-C5-O6-C7 150°; C5-O6-C7-C8 -68°; O6-C7-C8-C9 125°; C7-C8-C10-C11 -46°	0.00
2	C1-C2-C4-C5 -177°; C4-C5-O6-C7 -162°; C5-O6-C7-C8 68°; O6-C7-C8-C9 -130°; C7-C8-C10-C11 28°	0.09
3	C1-C2-C4-C5 -179°; C4-C5-O6-C7 -180°; C5-O6-C7-C8 171°; O6-C7-C8-C9 103°; C7-C8-C10-C11 -151°	1.18
4	C1-C2-C4-C5 179°; C4-C5-O6-C7 -174°; C5-O6-C7-C8 -179°; O6-C7-C8-C9 1°; C7-C8-C10-C11 43°	1.46

C=C(C)/C=C/OCC(=C)c1ccncc1

conformer	shape	relative energy (kcal/mol)
1	C1-C2-C4-C5 180°; C4-C5-O6-C7 -1°; C5-O6-C7-C8 -177°; O6-C7-C8-C9 -126°; C7-C8-C10-C11 -156°	0.00
2	C1-C2-C4-C5 179°; C4-C5-O6-C7 -1°; C5-O6-C7-C8 -178°; O6-C7-C8-C9 -104°; C7-C8-C10-C11 -26°	0.11
3	C1-C2-C4-C5 179°; C4-C5-O6-C7 -2°; C5-O6-C7-C8 -179°; O6-C7-C8-C9 1°; C7-C8-C10-C11 -36°	0.24
4	C1-C2-C4-C5 180°; C4-C5-O6-C7 -4°; C5-O6-C7-C8 -69°; O6-C7-C8-C9 141°; C7-C8-C10-C11 150°	0.26
5	C1-C2-C4-C5 -180°; C4-C5-O6-C7 6°; C5-O6-C7-C8 -80°; O6-C7-C8-C9 -12°; C7-C8-C10-C11 -150°	0.50

C=C(C)CO/C=C/C(=O)O

conformer	shape	relative energy (kcal/mol)
1	C1-C2-C4-O5 123°; C2-C4-O5-C6 178°; C4-O5-C6-C7 0°; C6-C7-C8-O9 0°; C7-C8-O10-H20 180°	0.00
2	C1-C2-C4-O5 -138°; C2-C4-O5-C6 74°; C4-O5-C6-C7 0°; C6-C7-C8-O9 0°; C7-C8-O10-H20 -180°	0.28
3	C1-C2-C4-O5 0°; C2-C4-O5-C6 -180°; C4-O5-C6-C7 0°; C6-C7-C8-O9 -180°; C7-C8-O10-H20 -180°	0.57
4	C1-C2-C4-O5 123°; C2-C4-O5-C6 -69°; C4-O5-C6-C7 178°; C6-C7-C8-O9 -1°; C7-C8-O10-H20 180°	0.99
5	C1-C2-C4-O5 -6°; C2-C4-O5-C6 -81°; C4-O5-C6-C7 4°; C6-C7-C8-O9 179°; C7-C8-O10-H20 180°	1.00

C=C(C)CO/C=C\CF

conformer	shape	relative energy (kcal/mol)
1	C1-C2-C4-O5 -129°; C2-C4-O5-C6 66°; C4-O5-C6-C7 -161°; C6-C7-C8-F9 119°	0.00
2	C1-C2-C4-O5 -125°; C2-C4-O5-C6 68°; C4-O5-C6-C7 173°; C6-C7-C8-F9 -118°	0.40
3	C1-C2-C4-O5 3°; C2-C4-O5-C6 78°; C4-O5-C6-C7 180°; C6-C7-C8-F9 -119°	0.69
4	C1-C2-C4-O5 -124°; C2-C4-O5-C6 -173°; C4-O5-C6-C7 -162°; C6-C7-C8-F9 125°	1.08
5	C1-C2-C4-O5 0°; C2-C4-O5-C6 -176°; C4-O5-C6-C7 -165°; C6-C7-C8-F9 125°	1.29